Calculated positions (Å) and forces (eV/Å, ±0.009), a distorted molecule. Atoms in the order of the SMILES, hydrogens last

## CCSC(=O)CNC(C)=O

Energy above the relaxed shape: 3.536 eV

C1: at (-3.488, -0.732, -1.356); force (-2.150, -1.415, 5.005)
C2: at (-3.185, 0.679, -0.922); force (1.211, -0.770, -0.533)
S3: at (-2.201, 0.734, 0.666); force (-2.888, 0.440, -0.700)
C4: at (-0.727, 0.295, 0.022); force (1.107, 0.291, -4.189)
O5: at (-0.472, 0.161, -1.181); force (-0.710, -0.270, 0.619)
C6: at (0.331, 0.277, 0.934); force (4.102, 2.251, 5.751)
N7: at (1.674, -0.006, 0.449); force (2.280, 0.122, 3.216)
C8: at (3.053, 0.067, 1.282); force (-10.695, 0.589, 2.482)
C9: at (4.115, -0.234, 0.446); force (3.830, -2.936, 3.818)
O10: at (2.801, 0.265, 2.480); force (2.519, -0.293, -2.475)
H11: at (-2.561, -1.197, -1.433); force (1.400, -1.171, -0.371)
H12: at (-4.030, -0.816, -2.242); force (-0.926, 0.073, -1.388)
H13: at (-4.122, -1.368, -0.426); force (1.710, 1.802, -2.757)
H14: at (-4.023, 1.276, -0.758); force (-1.481, 0.908, 0.479)
H15: at (-2.661, 1.074, -1.805); force (0.473, 0.501, 0.893)
H16: at (0.097, -0.282, 1.835); force (-0.038, -1.171, -0.132)
H17: at (0.331, 1.287, 1.649); force (0.070, -1.482, -2.254)
H18: at (1.767, -0.070, -0.503); force (0.028, -0.078, -2.595)
H19: at (4.676, -1.109, 0.965); force (-0.732, 1.329, -0.815)
H20: at (4.758, 0.553, 0.519); force (2.108, 2.145, -0.237)
H21: at (3.944, -0.528, -0.485); force (-1.218, -0.864, -3.814)